**Conformers (calculated, isolated molecules, atoms numbered as in the SMILES, hydrogens last, ±0.1 kcal/mol)**

CC[C@@]1(Br)NCN[C@](Cl)(CN)[C@H]1NN

| conformer | shape | energy above the lowest (kcal/mol) |
| --- | --- | --- |
| 1 | C1-C2-C3-Br4 -159°; N7-C8-C10-N11 -178°; C8-C10-N11-H26 72°; C8-C12-N13-N14 -99°; C12-N13-N14-H30 -152°; C2 on C3 equatorial; Br4 on C3 axial; Cl9 on C8 equatorial; C10 on C8 axial; N13 on C12 axial | 0.00 |
| 2 | C1-C2-C3-Br4 67°; N7-C8-C10-N11 -67°; C8-C10-N11-H26 180°; C8-C12-N13-N14 -123°; C12-N13-N14-H30 72°; C2 on C3 axial; Br4 on C3 equatorial; Cl9 on C8 axial; C10 on C8 equatorial; N13 on C12 equatorial | 0.68 |
| 3 | C1-C2-C3-Br4 -66°; N7-C8-C10-N11 177°; C8-C10-N11-H26 -65°; C8-C12-N13-N14 -104°; C12-N13-N14-H30 46°; C2 on C3 axial; Br4 on C3 equatorial; Cl9 on C8 axial; C10 on C8 equatorial; N13 on C12 equatorial; hydrogen bond N14-H···N11 2.27 Å | 2.00 |
| 4 | C1-C2-C3-Br4 -61°; N7-C8-C10-N11 -175°; C8-C10-N11-H26 99°; C8-C12-N13-N14 -138°; C12-N13-N14-H30 84°; C2 on C3 equatorial; Br4 on C3 axial; Cl9 on C8 equatorial; C10 on C8 axial; N13 on C12 axial | 2.61 |
| 5 | C1-C2-C3-Br4 -64°; N7-C8-C10-N11 179°; C8-C10-N11-H26 -158°; C8-C12-N13-N14 -113°; C12-N13-N14-H30 -73°; C2 on C3 axial; Br4 on C3 equatorial; Cl9 on C8 axial; C10 on C8 equatorial; N13 on C12 equatorial | 2.67 |

C=C[SiH2]OCc1ccncc1

| conformer | shape | energy above the lowest (kcal/mol) |
| --- | --- | --- |
| 1 | C1-C2-Si3-O4 118°; C2-Si3-O4-C5 -60°; Si3-O4-C5-C6 -175°; O4-C5-C6-C7 2° | 0.00 |
| 2 | C1-C2-Si3-O4 -120°; C2-Si3-O4-C5 54°; Si3-O4-C5-C6 -94°; O4-C5-C6-C7 158° | 0.03 |
| 3 | C1-C2-Si3-O4 118°; C2-Si3-O4-C5 -54°; Si3-O4-C5-C6 -81°; O4-C5-C6-C7 -27° | 0.30 |
| 4 | C1-C2-Si3-O4 13°; C2-Si3-O4-C5 73°; Si3-O4-C5-C6 -180°; O4-C5-C6-C7 179° | 0.54 |

CC(C)(C)/C=C/C=N/CC#N

| conformer | shape | energy above the lowest (kcal/mol) |
| --- | --- | --- |
| 1 | C1-C2-C5-C6 122°; C5-C6-C7-N8 180°; C7-N8-C9-C10 120° | 0.00 |
| 2 | C1-C2-C5-C6 0°; C5-C6-C7-N8 -180°; C7-N8-C9-C10 179° | 1.66 |
| 3 | C1-C2-C5-C6 123°; C5-C6-C7-N8 11°; C7-N8-C9-C10 122° | 2.70 |

CC(C)(C)/C=C\C=N/CC#N

| conformer | shape | energy above the lowest (kcal/mol) |
| --- | --- | --- |
| 1 | C1-C2-C5-C6 180°; C5-C6-C7-N8 -180°; C7-N8-C9-C10 69° | 0.00 |
| 2 | C1-C2-C5-C6 66°; C5-C6-C7-N8 172°; C7-N8-C9-C10 74° | 0.02 |
| 3 | C1-C2-C5-C6 -122°; C5-C6-C7-N8 178°; C7-N8-C9-C10 72° | 0.21 |
| 4 | C1-C2-C5-C6 62°; C5-C6-C7-N8 -180°; C7-N8-C9-C10 -180° | 0.56 |